Bonds broken and formed, calculated (isolated molecules, 298.15 K, bond dissociation enthalpies in kJ/mol, ±2 kJ/mol)

O=C(CC(F)(F)F)OCBr + hydrogen bromide, Br -> O=C(Br)CC(F)(F)F + OCBr
Broken: C-O in O=C(CC(F)(F)F)OCBr 400, Br-H in hydrogen bromide, Br 365
Formed: C-Br in O=C(Br)CC(F)(F)F 284, O-H in OCBr 440
ΔH = 765 - 724 = 41 kJ/mol

O=C(CC(F)(F)F)OCO + hydrogen peroxide, OO -> O=C(O)OCO + OCC(F)(F)F
Broken: C-C in O=C(CC(F)(F)F)OCO 389, O-O in hydrogen peroxide, OO 210
Formed: C-O in O=C(O)OCO 472, C-O in OCC(F)(F)F 398
ΔH = 599 - 870 = -271 kJ/mol